Conformers of C#CCCCOP(=O)(O)O (computed, isolated molecules, atoms numbered as in the SMILES, hydrogens last, ±0.4 kJ/mol):

| conformer | shape | ΔE (kJ/mol) |
| --- | --- | --- |
| 1 | C2-C3-C4-C5 53°; C3-C4-C5-O6 56°; C4-C5-O6-P7 -127°; C5-O6-P7-O8 -33°; O6-P7-O9-H18 108° | 0.0 |
| 2 | C2-C3-C4-C5 62°; C3-C4-C5-O6 62°; C4-C5-O6-P7 179°; C5-O6-P7-O8 51°; O6-P7-O9-H18 155° | 4.8 |
| 3 | C2-C3-C4-C5 -179°; C3-C4-C5-O6 -63°; C4-C5-O6-P7 -180°; C5-O6-P7-O8 50°; O6-P7-O9-H18 155° | 6.2 |
| 4 | C2-C3-C4-C5 -59°; C3-C4-C5-O6 -60°; C4-C5-O6-P7 165°; C5-O6-P7-O8 -178°; O6-P7-O9-H18 168° | 6.2 |
| 5 | C2-C3-C4-C5 60°; C3-C4-C5-O6 61°; C4-C5-O6-P7 172°; C5-O6-P7-O8 -55°; O6-P7-O9-H18 -148° | 7.9 |